Geometry (computed, isolated molecules, Å, at the energy minimum):

26
C9H12BrClN2O
H 0.942 -1.254 1.331
N -1.192 -1.229 1.156
H 3.085 2.600 0.568
C 0.089 -0.571 1.314
H 0.337 0.341 -1.967
H -0.434 -2.823 -0.052
C 1.755 0.965 0.339
H 1.567 2.750 1.487
Br 0.120 0.252 3.081
C 0.305 0.458 0.198
H 1.554 3.021 -0.247
H 1.093 -1.024 -1.157
H -1.743 1.136 0.264
C -1.058 -1.141 -1.251
H -0.668 2.174 -0.682
C -0.744 1.563 0.218
H -1.398 -1.798 1.968
H -1.922 -0.477 -1.277
O 2.661 0.162 0.287
N -0.975 -2.515 -3.479
C -1.212 -2.052 -0.037
C 2.013 2.430 0.546
H -0.629 2.209 1.084
C -1.036 -1.916 -2.492
C 0.245 -0.339 -1.119
Cl -2.757 -2.923 -0.084
SMILES: CC(=O)[C@@]1(C)C[C@@H](C#N)[C@H](Cl)N[C@@H]1Br

33
C16H14N2O
C -2.683 1.311 0.164
C 0.594 0.409 1.822
N 0.385 -3.178 0.715
C 1.546 0.797 0.842
H -2.460 -0.229 -1.786
H 3.271 0.064 1.909
C -0.405 -1.716 -1.023
H -1.462 0.298 2.359
H 4.880 0.730 0.165
C 2.037 1.806 -1.328
C 3.373 1.556 -1.146
H -3.602 -1.458 -1.225
C -0.741 0.621 1.620
H -2.862 1.863 -0.764
H 0.942 -0.076 2.725
H 1.686 2.289 -2.231
C -0.300 1.631 -0.522
H -0.646 2.089 -1.442
C -1.206 1.223 0.423
C 0.576 -2.493 -0.408
C -2.781 -0.810 -0.916
H -2.720 -2.409 1.295
C -1.781 -2.408 0.756
N -0.818 -3.142 1.298
H 1.573 -2.563 -0.821
H -0.184 -1.160 -1.924
C 3.825 0.924 0.033
H 4.086 1.842 -1.907
H -3.196 1.823 0.977
C 2.931 0.554 1.006
C 1.092 1.431 -0.342
O -3.313 0.034 0.090
C -1.636 -1.651 -0.412
SMILES: c1ccc2cc(COCc3ccnnc3)ccc2c1

22
C8H14
H -3.237 0.206 -0.245
H 2.805 -2.364 -0.799
H -0.490 3.171 1.237
C -0.694 2.476 0.424
H -0.781 3.053 -0.498
H 0.624 -2.608 -1.842
H -2.392 1.241 -1.380
C -0.390 -1.174 -0.708
H 1.516 -0.268 1.022
C -1.962 1.680 0.686
C -2.281 0.693 -0.441
H 2.091 -1.849 1.545
H 2.244 -0.787 -1.324
C 2.240 -1.054 0.812
H 0.164 1.813 0.319
H -1.869 1.129 1.622
H 0.495 -2.984 -0.136
C -1.249 -0.332 -0.602
H 3.238 -0.645 0.959
C 2.066 -1.585 -0.602
H -2.811 2.358 0.796
C 0.673 -2.171 -0.844
SMILES: CCCC#CCCC

35
C11H21ClO2
C 0.486 -0.147 -1.919
H -1.284 1.025 -1.738
H -3.876 0.815 2.024
H 2.339 -1.207 -1.834
C 0.444 2.848 -1.785
O 0.210 1.974 -0.704
C -1.002 0.105 0.153
C 1.950 -0.255 -1.478
C 0.419 -3.118 1.176
H 0.353 -4.058 0.636
H -2.413 0.108 2.687
H -1.381 -0.871 -0.169
H -1.817 1.887 1.033
H 0.034 -1.139 -1.909
C -0.427 0.766 -1.099
C 0.021 -0.120 1.263
H 1.057 -3.253 2.055
C 1.267 -0.936 0.917
O 0.976 -2.171 0.293
H 0.482 0.183 -2.959
C -2.990 0.233 1.771
H 0.354 0.848 1.645
H -0.582 -2.829 1.508
C 2.221 -0.166 0.018
C -2.187 0.923 0.677
H -2.851 1.137 -0.164
H -0.492 3.099 -2.294
H 1.135 2.419 -2.516
Cl 3.908 -0.744 0.301
H -3.323 -0.754 1.447
H -0.480 -0.619 2.094
H 2.545 0.525 -1.953
H 2.227 0.869 0.342
H 1.795 -1.130 1.858
H 0.883 3.754 -1.376
SMILES: CC[C@@H]1C[C@@H](OC)[C@@H](Cl)CC[C@@H]1OC

35
C11H21ClO2
H -2.635 1.485 -2.791
C 3.052 -0.530 1.437
H -1.476 2.191 -1.641
H 1.052 -1.268 -1.564
H 1.442 1.674 2.496
H 0.801 -2.998 -1.406
H 1.342 -2.518 0.785
H -1.018 1.284 2.270
O -0.966 0.322 -2.403
H -0.956 -2.081 -2.732
H -1.961 -0.745 0.631
H -2.683 -0.615 -1.778
H -0.380 -2.328 0.891
H 3.157 -1.616 1.359
C 0.422 -2.026 -1.091
H 0.648 -0.515 2.038
C -0.234 0.574 0.402
C -1.633 -0.518 -1.475
H 0.559 3.193 2.602
C -0.452 1.692 1.426
H 0.264 1.001 -0.472
C 0.513 -1.906 0.428
H 1.409 2.756 1.115
H -1.064 2.091 -3.362
H -1.095 2.449 0.968
C 0.731 -0.488 0.942
H 3.983 -0.069 1.119
C -0.977 -1.879 -1.664
C -1.594 0.030 -0.046
Cl -2.069 -3.137 -0.979
O 2.037 -0.026 0.603
H 2.865 -0.273 2.485
H -2.323 0.840 0.016
C -1.573 1.586 -2.546
C 0.813 2.367 1.939
SMILES: CC[C@@H]1C[C@@H](OC)[C@H](Cl)CC[C@H]1OC

35
C11H21ClO2
C -0.551 -1.117 -0.848
C 0.218 0.617 1.766
H 0.282 2.621 -2.304
C 0.055 -0.718 2.474
H -0.429 3.032 2.670
C -1.224 -1.603 0.433
C 0.073 0.276 -0.787
H 1.235 3.373 3.198
C 0.965 0.503 0.436
C 1.188 2.014 -2.303
C -0.239 -1.899 1.564
C 0.629 2.822 2.485
H 0.707 -2.243 1.137
H -1.999 -3.105 -1.848
H -0.754 -2.644 -3.029
H 1.739 -0.267 0.498
H -0.607 -2.712 2.187
H 0.251 0.188 -2.916
H 1.854 2.407 -1.536
H 1.768 -0.049 -2.065
H 1.494 1.446 0.298
H -0.763 0.984 -0.736
H -1.978 -0.878 0.749
C -1.680 -2.323 -2.542
O 0.909 1.454 2.675
H -1.764 -2.518 0.190
H -2.452 -2.189 -3.295
O -1.506 -1.081 -1.901
Cl -1.257 -0.552 3.696
H 0.243 -1.834 -1.112
H 1.683 2.154 -3.263
H -0.777 1.037 1.576
H 0.957 -0.900 3.055
C 0.850 0.546 -2.079
H 0.882 3.157 1.474
SMILES: CC[C@@H]1C[C@H](OC)[C@@H](Cl)CC[C@H]1OC